Enthalpies of homolysis (computed, gas phase, 298.15 K, some bonds left out, machine-learned potential, ±2 kJ/mol)

**C=CCOC(=O)C(O)OC(C)=O**

| bond | radicals formed | enthalpy of homolysis (kJ/mol) |
| --- | --- | --- |
| C-O | allyl radical ([CH2]C=C) + CC(=O)OC(O)C([O])=O | 319 |
| C-O | C=CC[O] + CC(=O)OC(O)[C]=O | 424 |
| C-C | C=CCO[C]=O + CC(=O)O[CH]O | 370 |
| C-O | C=CCOC(=O)[CH]OC(C)=O + hydroxyl radical ([OH]) | 391 |
| C-O | C=CCOC(=O)[CH]O + CC([O])=O | 322 |
| C-O | C=CCOC(=O)C([O])O + acetyl radical (C[C]=O) | 414 |
| C-C | C=CCOC(=O)C(O)O[C]=O + methyl radical ([CH3]) | 398 |
| C-H | [CH]=CCOC(=O)C(O)OC(C)=O + hydrogen atom ([H]) | 471 |
| C-H | C=[C]COC(=O)C(O)OC(C)=O + hydrogen atom ([H]) | 461 |
| C-H | C=C[CH]OC(=O)C(O)OC(C)=O + hydrogen atom ([H]) | 353 |
| C-H | C=CCOC(=O)[C](O)OC(C)=O + hydrogen atom ([H]) | 376 |
| O-H | C=CCOC(=O)C([O])OC(C)=O + hydrogen atom ([H]) | 455 |
| C-H | [CH2]C(=O)OC(O)C(=O)OCC=C + hydrogen atom ([H]) | 414 |

**C=CCOC(=O)C(O)S**

| bond | radicals formed | enthalpy of homolysis (kJ/mol) |
| --- | --- | --- |
| C-C | vinyl radical ([CH]=C) + [CH2]OC(=O)C(O)S | 419 |
| C-O | C=CC[O] + O=[C]C(O)S | 424 |
| C-C | C=CCO[C]=O + O[CH]S | 357 |
| C-O | C=CCOC(=O)[CH]S + hydroxyl radical ([OH]) | 336 |
| C-S | C=CCOC(=O)[CH]O + sulfanyl radical ([SH]) | 247 |
| C-H | [CH]=CCOC(=O)C(O)S + hydrogen atom ([H]) | 466 |
| C-H | C=[C]COC(=O)C(O)S + hydrogen atom ([H]) | 460 |
| C-H | C=C[CH]OC(=O)C(O)S + hydrogen atom ([H]) | 355 |
| C-H | C=CCOC(=O)[C](O)S + hydrogen atom ([H]) | 342 |
| O-H | C=CCOC(=O)C([O])S + hydrogen atom ([H]) | 447 |
| S-H | C=CCOC(=O)C(O)[S] + hydrogen atom ([H]) | 370 |

**C=CCOC(=O)C(O)S(C)(=O)=O**

| bond | radicals formed | enthalpy of homolysis (kJ/mol) |
| --- | --- | --- |
| C-C | vinyl radical ([CH]=C) + [CH2]OC(=O)C(O)S(C)(=O)=O | 424 |
| C-O | allyl radical ([CH2]C=C) + CS(=O)(=O)C(O)C([O])=O | 333 |
| C-O | C=CC[O] + CS(=O)(=O)C(O)[C]=O | 434 |
| C-C | C=CCO[C]=O + CS(=O)(=O)[CH]O | 355 |
| C-O | C=CCOC(=O)[CH]S(C)(=O)=O + hydroxyl radical ([OH]) | 394 |
| C-S | C=CCOC(=O)[CH]O + C[S](=O)=O | 225 |
| C-S | C=CCOC(=O)C(O)[S](=O)=O + methyl radical ([CH3]) | 299 |
| C-H | [CH]=CCOC(=O)C(O)S(C)(=O)=O + hydrogen atom ([H]) | 469 |
| C-H | C=[C]COC(=O)C(O)S(C)(=O)=O + hydrogen atom ([H]) | 460 |
| C-H | C=C[CH]OC(=O)C(O)S(C)(=O)=O + hydrogen atom ([H]) | 355 |
| C-H | C=CCOC(=O)[C](O)S(C)(=O)=O + hydrogen atom ([H]) | 378 |
| C-H | [CH2]S(=O)(=O)C(O)C(=O)OCC=C + hydrogen atom ([H]) | 438 |

**C=CCOC(=O)C(O)SC**

| bond | radicals formed | enthalpy of homolysis (kJ/mol) |
| --- | --- | --- |
| C-C | vinyl radical ([CH]=C) + [CH2]OC(=O)C(O)SC | 420 |
| C-O | allyl radical ([CH2]C=C) + CSC(O)C([O])=O | 299 |
| C-O | C=CC[O] + CSC(O)[C]=O | 426 |
| C-C | C=CCO[C]=O + CS[CH]O | 361 |
| C-O | C=CCOC(=O)[CH]SC + hydroxyl radical ([OH]) | 345 |
| C-S | C=CCOC(=O)[CH]O + C[S] | 245 |
| C-S | C=CCOC(=O)C(O)[S] + methyl radical ([CH3]) | 319 |
| C-H | [CH]=CCOC(=O)C(O)SC + hydrogen atom ([H]) | 470 |
| C-H | C=[C]COC(=O)C(O)SC + hydrogen atom ([H]) | 462 |
| C-H | C=C[CH]OC(=O)C(O)SC + hydrogen atom ([H]) | 353 |
| C-H | C=CCOC(=O)[C](O)SC + hydrogen atom ([H]) | 341 |
| O-H | C=CCOC(=O)C([O])SC + hydrogen atom ([H]) | 443 |
| C-H | [CH2]SC(O)C(=O)OCC=C + hydrogen atom ([H]) | 399 |

**CC(=O)C(O)C(=O)OCC(=O)O**

| bond | radicals formed | enthalpy of homolysis (kJ/mol) |
| --- | --- | --- |
| C-C | methyl radical ([CH3]) + O=[C]C(O)C(=O)OCC(=O)O | 372 |
| C-C | acetyl radical (C[C]=O) + O=C(O)COC(=O)[CH]O | 287 |
| C-O | CC(=O)[CH]C(=O)OCC(=O)O + hydroxyl radical ([OH]) | 372 |
| C-C | CC(=O)[CH]O + O=[C]OCC(=O)O | 313 |
| C-O | CC(=O)C(O)[C]=O + [O]CC(=O)O | 424 |
| C-O | CC(=O)C(O)C([O])=O + [CH2]C(=O)O | 357 |
| C-C | [CH2]OC(=O)C(O)C(C)=O + O=[C]O | 383 |
| C-O | CC(=O)C(O)C(=O)OC[C]=O + hydroxyl radical ([OH]) | 460 |
| C-H | [CH2]C(=O)C(O)C(=O)OCC(=O)O + hydrogen atom ([H]) | 407 |
| C-H | CC(=O)[C](O)C(=O)OCC(=O)O + hydrogen atom ([H]) | 338 |
| O-H | CC(=O)C([O])C(=O)OCC(=O)O + hydrogen atom ([H]) | 456 |
| C-H | CC(=O)C(O)C(=O)O[CH]C(=O)O + hydrogen atom ([H]) | 400 |
| O-H | CC(=O)C(O)C(=O)OCC([O])=O + hydrogen atom ([H]) | 473 |

**CC(=O)C(O)C(=O)OCC(N)=O**

| bond | radicals formed | enthalpy of homolysis (kJ/mol) |
| --- | --- | --- |
| C-C | methyl radical ([CH3]) + NC(=O)COC(=O)C(O)[C]=O | 369 |
| C-C | acetyl radical (C[C]=O) + NC(=O)COC(=O)[CH]O | 290 |
| C-O | CC(=O)[CH]C(=O)OCC(N)=O + hydroxyl radical ([OH]) | 375 |
| C-C | CC(=O)[CH]O + NC(=O)CO[C]=O | 312 |
| C-O | CC(=O)C(O)[C]=O + NC(=O)C[O] | 416 |
| C-O | CC(=O)C(O)C([O])=O + [CH2]C(N)=O | 369 |
| C-C | [CH2]OC(=O)C(O)C(C)=O + N[C]=O | 370 |
| C-N | CC(=O)C(O)C(=O)OC[C]=O + amino radical ([NH2]) | 425 |
| C-H | [CH2]C(=O)C(O)C(=O)OCC(N)=O + hydrogen atom ([H]) | 401 |
| C-H | CC(=O)[C](O)C(=O)OCC(N)=O + hydrogen atom ([H]) | 335 |
| O-H | CC(=O)C([O])C(=O)OCC(N)=O + hydrogen atom ([H]) | 457 |
| C-H | CC(=O)C(O)C(=O)O[CH]C(N)=O + hydrogen atom ([H]) | 399 |
| N-H | CC(=O)C(O)C(=O)OCC([NH])=O + hydrogen atom ([H]) | 484 |

**CC(=O)C(O)C(=O)OCC=O**

| bond | radicals formed | enthalpy of homolysis (kJ/mol) |
| --- | --- | --- |
| C-C | methyl radical ([CH3]) + O=[C]C(O)C(=O)OCC=O | 372 |
| C-C | acetyl radical (C[C]=O) + O=CCOC(=O)[CH]O | 287 |
| C-O | CC(=O)[CH]C(=O)OCC=O + hydroxyl radical ([OH]) | 372 |
| C-C | CC(=O)[CH]O + O=[C]OCC=O | 313 |
| C-O | CC(=O)C(O)[C]=O + [O]CC=O | 420 |
| C-O | CC(=O)C(O)C([O])=O + [CH2]C=O | 345 |
| C-C | [CH2]OC(=O)C(O)C(C)=O + formyl radical ([CH]=O) | 346 |
| C-H | [CH2]C(=O)C(O)C(=O)OCC=O + hydrogen atom ([H]) | 404 |
| C-H | CC(=O)[C](O)C(=O)OCC=O + hydrogen atom ([H]) | 330 |
| O-H | CC(=O)C([O])C(=O)OCC=O + hydrogen atom ([H]) | 462 |
| C-H | CC(=O)C(O)C(=O)O[CH]C=O + hydrogen atom ([H]) | 387 |
| C-H | CC(=O)C(O)C(=O)OC[C]=O + hydrogen atom ([H]) | 377 |

**CC(=O)C(O)C(=O)OCN(C)C**

| bond | radicals formed | enthalpy of homolysis (kJ/mol) |
| --- | --- | --- |
| C-C | methyl radical ([CH3]) + CN(C)COC(=O)C(O)[C]=O | 359 |
| C-C | acetyl radical (C[C]=O) + CN(C)COC(=O)[CH]O | 283 |
| C-O | CC(=O)[CH]C(=O)OCN(C)C + hydroxyl radical ([OH]) | 368 |
| C-C | CC(=O)[CH]O + CN(C)CO[C]=O | 294 |
| C-O | CC(=O)C(O)[C]=O + CN(C)C[O] | 417 |
| C-O | CC(=O)C(O)C([O])=O + [CH2]N(C)C | 365 |
| C-N | [CH2]OC(=O)C(O)C(C)=O + C[N]C | 355 |
| C-N | C[N]COC(=O)C(O)C(C)=O + methyl radical ([CH3]) | 348 |
| C-H | [CH2]C(=O)C(O)C(=O)OCN(C)C + hydrogen atom ([H]) | 401 |
| C-H | CC(=O)[C](O)C(=O)OCN(C)C + hydrogen atom ([H]) | 325 |
| O-H | CC(=O)C([O])C(=O)OCN(C)C + hydrogen atom ([H]) | 453 |
| C-H | CC(=O)C(O)C(=O)O[CH]N(C)C + hydrogen atom ([H]) | 404 |
| C-H | [CH2]N(C)COC(=O)C(O)C(C)=O + hydrogen atom ([H]) | 396 |